**Electron affinities of radicals (calculated, isolated molecules, 298.15 K, ±0.02 eV)**

radical	anion	electron affinity (eV)
[NH]Cc1cc(C(=O)O)cc(F)n1	[NH-]Cc1cc(C(=O)O)cc(F)n1	1.518
NCc1cc(C([O])=O)cc(F)n1	NCc1cc(C(=O)[O-])cc(F)n1	4.164